Conformers (computed, gas phase, atoms numbered as in the SMILES, hydrogens last, ±0.004 eV)

**FC(F)(F)c1cc(C2CC2)on1**

conformer,shape,energy above the lowest (eV)
1,F1-C2-C5-C6 -54°; C6-C7-C8-C9 8°,0.000
2,F1-C2-C5-C6 119°; C6-C7-C8-C9 35°,0.017

**CCO[C@H]1[C@H](N)[C@H](Sc2cccs2)CC[C@H]1[N+](=O)[O-]**

conformer,shape,energy above the lowest (eV)
1,C1-C2-O3-C4 -178°; C2-O3-C4-C5 99°; C4-C5-N6-H27 -171°; C5-C7-S8-C9 174°; C7-S8-C9-C10 106°; O3 on C4 axial; N6 on C5 axial; S8 on C7 equatorial; N17 on C16 equatorial,0.000
2,C1-C2-O3-C4 -178°; C2-O3-C4-C5 88°; C4-C5-N6-H27 -77°; C5-C7-S8-C9 58°; C7-S8-C9-C10 -116°; O3 on C4 axial; N6 on C5 axial; S8 on C7 equatorial; N17 on C16 equatorial,0.013
3,C1-C2-O3-C4 -177°; C2-O3-C4-C5 97°; C4-C5-N6-H27 -176°; C5-C7-S8-C9 -72°; C7-S8-C9-C10 111°; O3 on C4 axial; N6 on C5 axial; S8 on C7 equatorial; N17 on C16 equatorial,0.035

**CCO[C@H]1[C@@H](N)[C@H](Sc2cccs2)CC[C@H]1[N+](=O)[O-]**

conformer,shape,energy above the lowest (eV)
1,C1-C2-O3-C4 -83°; C2-O3-C4-C5 138°; C4-C5-N6-H27 57°; C5-C7-S8-C9 -64°; C7-S8-C9-C10 86°; O3 on C4 axial; N6 on C5 equatorial; S8 on C7 equatorial; N17 on C16 equatorial,0.000
2,C1-C2-O3-C4 81°; C2-O3-C4-C5 110°; C4-C5-N6-H27 66°; C5-C7-S8-C9 -67°; C7-S8-C9-C10 -92°; O3 on C4 axial; N6 on C5 equatorial; S8 on C7 equatorial; N17 on C16 equatorial,0.013
3,C1-C2-O3-C4 -180°; C2-O3-C4-C5 131°; C4-C5-N6-H27 63°; C5-C7-S8-C9 171°; C7-S8-C9-C10 -79°; O3 on C4 axial; N6 on C5 equatorial; S8 on C7 equatorial; N17 on C16 equatorial,0.036
4,C1-C2-O3-C4 180°; C2-O3-C4-C5 133°; C4-C5-N6-H27 -178°; C5-C7-S8-C9 103°; C7-S8-C9-C10 -107°; O3 on C4 axial; N6 on C5 equatorial; S8 on C7 equatorial; N17 on C16 equatorial,0.055
5,C1-C2-O3-C4 82°; C2-O3-C4-C5 111°; C4-C5-N6-H27 -175°; C5-C7-S8-C9 173°; C7-S8-C9-C10 -79°; O3 on C4 axial; N6 on C5 equatorial; S8 on C7 equatorial; N17 on C16 equatorial,0.077